## Isomers (computed, gas phase, 298.15 K)

### C13H21N3 (±0.3 kcal/mol)

| isomer | relative enthalpy (kcal/mol) |
| --- | --- |
| C[C@H]1CCCc2nncnc2[C@H]1C(C)(C)C | 0.0 |
| C[C@H]1CCCc2nncnc2[C@@H]1C(C)(C)C | 2.0 |

### C11H18O3S2 (±0.3 kcal/mol)

| isomer | relative enthalpy (kcal/mol) |
| --- | --- |
| CS(=O)(=O)[C@H]1CCC[C@@H]2C[C@H](C=O)S[C@@H]2C1 | 1.9 |
| CS(=O)(=O)[C@H]1CCC[C@H]2C[C@H](C=O)S[C@H]2C1 | 0.0 |
| CS(=O)(=O)[C@H]1CCC[C@@H]2C[C@H](C=O)S[C@H]2C1 | 0.2 |
| CS(=O)(=O)[C@H]1CCC[C@H]2C[C@@H](C=O)S[C@H]2C1 | 0.7 |

### C13H17N (±0.6 kcal/mol)

| isomer | relative enthalpy (kcal/mol) |
| --- | --- |
| C#CC[C@H](CCN)Cc1ccccc1 | 43.4 |
| CC(C)(C)C[C@H](C#N)c1ccccc1 | 3.2 |
| C#CC[C@H](CN)CCc1ccccc1 | 43.8 |
| Cc1ccc(C[C@H](C#N)C(C)C)cc1 | 0.0 |

### C12H19FO4S (±0.3 kcal/mol)

| isomer | relative enthalpy (kcal/mol) |
| --- | --- |
| CS(=O)(=O)[C@]12CCC[C@H]1[C@H](CCO)[C@@](F)(C=O)C2 | 0.0 |
| CS(=O)(=O)[C@]12CCC[C@@H]1[C@H](CCO)[C@](F)(C=O)C2 | 19.5 |
| CS(=O)(=O)[C@]12CCC[C@H]1[C@@H](CCO)[C@@](F)(C=O)C2 | 0.7 |
| CS(=O)(=O)[C@]12CCC[C@H]1[C@H](CCO)[C@](F)(C=O)C2 | 0.0 |